## Geometry and vibrations (computed, isolated molecules, Å, at the energy minimum)

### CN(C)c1nc(C=O)co1, C6H8N2O2

18
CN(C)c1nc(C=O)co1 C6H8N2O2
H -0.4853 0.8884 -3.0712
H 1.2950 -1.3319 2.6504
H 2.7166 -0.0144 -0.3900
H 2.4322 1.0586 0.9944
C 0.5657 -0.7313 2.1123
O 0.5536 0.2785 -1.3574
H -0.3839 -1.2542 2.0800
H 0.4242 0.2177 2.6382
C -0.5912 0.5413 -2.0622
N 1.0478 -0.5291 0.7582
H -3.7359 0.1634 -0.7063
N -1.1802 -0.1293 -0.0008
C -3.0688 0.4298 -1.5407
O -3.5013 0.8061 -2.6080
H 3.0568 -0.5817 1.2468
C 2.3858 0.0232 0.6422
C 0.1097 -0.1272 -0.1372
C -1.6409 0.2922 -1.2486

Frequencies (harmonic, cm-1): 68, 91, 139, 150, 175, 196, 236, 267, 348, 355, 454, 548, 616, 668, 752, 770, 774, 929, 1009, 1016, 1025, 1091, 1125, 1136, 1181, 1214, 1269, 1280, 1319, 1417, 1433, 1452, 1474, 1496, 1507, 1511, 1525, 1613, 1680, 1751, 2978, 3008, 3013, 3110, 3111, 3166, 3169, 3312
Zero-point energy: 3.839 eV
Entropy at 298.15 K (vibrations below 60 cm^-1 counted as 60): 408.3 J/(mol K)
Rotational constants (GHz): 3.923, 0.758, 0.644

### CN(/C=C/c1ccncc1)C[C@H]1CO1, C11H14N2O

28
CN(/C=C/c1ccncc1)C[C@H]1CO1 C11H14N2O
C -0.7903 0.8902 -3.1746
H 1.1594 0.0711 -3.7882
H -3.1174 -0.8168 -1.7174
H -2.7439 -1.1866 -0.0225
H -0.1007 1.3932 0.0278
C -1.6454 1.2532 -1.9841
H -1.6729 -1.7494 -1.3235
C 0.3488 -0.0184 -3.0772
H 0.5939 -0.4626 -2.1210
C 2.3655 0.9977 3.2145
H 2.8819 -2.1100 3.9508
C 2.4356 -1.2527 3.4623
C -2.3166 -0.9299 -0.9928
N -1.5980 0.3199 -0.8852
H 1.0872 -2.4364 2.2927
H -2.6811 1.3468 -2.3168
H 0.9393 1.8358 1.8709
C 0.8503 -0.3311 1.8945
C 1.3475 0.9209 2.2772
H -0.6359 -1.5159 0.8547
C -0.5930 0.4277 0.0319
O -0.8975 -0.4537 -3.6394
C 1.4239 -1.4364 2.5311
C -0.1956 -0.5289 0.9001
N 2.9227 -0.0601 3.8147
H -1.3338 2.2351 -1.6211
H -0.7857 1.6316 -3.9688
H 2.7518 1.9655 3.5092

Frequencies (harmonic, cm-1): 28, 37, 74, 98, 103, 145, 212, 236, 247, 282, 300, 348, 372, 387, 453, 503, 540, 587, 667, 679, 750, 766, 794, 842, 857, 865, 873, 908, 944, 963, 976, 995, 1000, 1007, 1056, 1089, 1108, 1110, 1127, 1151, 1168, 1178, 1216, 1243, 1257, 1265, 1277, 1295, 1333, 1360, 1391, 1407, 1429, 1444, 1448, 1468, 1483, 1491, 1520, 1535, 1537, 1594, 1643, 1690, 3014, 3036, 3077, 3084, 3115, 3120, 3147, 3163, 3165, 3167, 3184, 3187, 3192, 3215
Zero-point energy: 6.386 eV
Entropy at 298.15 K (vibrations below 60 cm^-1 counted as 60): 478.2 J/(mol K)
Rotational constants (GHz): 1.689, 0.287, 0.282

### NC[C@H]1CN(Cc2ccccc2)CCO1, C12H18N2O

33
NC[C@H]1CN(Cc2ccccc2)CCO1 C12H18N2O
C -1.2205 2.4217 1.7686
H 0.4775 0.9403 -1.4619
H -0.9401 -2.3194 -3.2918
H 3.7322 -2.3365 -1.4692
C -0.5654 1.8140 4.0056
C 1.3125 -1.0307 -1.3227
H -1.5219 -0.0621 -2.5362
C -1.3112 1.0797 1.4113
C -1.0198 0.1047 2.3664
C -1.7352 0.6797 0.0218
C 0.4621 0.0902 -0.7580
H -1.0741 -0.9376 2.0828
N 3.6027 -1.6126 -2.1647
N -0.9007 -0.3751 -0.5328
H 2.6626 0.2231 -2.3865
H 3.1545 -2.0547 -2.9572
H -0.4212 -0.2949 4.3846
H 0.8816 0.4266 0.1910
H 1.3418 -1.8502 -0.5900
C -0.8537 2.7902 3.0604
H 3.1714 -0.1510 -0.7463
H -0.5755 -2.8154 -1.6220
C -1.4533 -0.8668 -1.7855
H -1.4351 3.1845 1.0309
H -2.7600 0.3012 0.0497
H -0.2752 2.0969 5.0073
C -0.6474 0.4691 3.6539
C 2.7231 -0.5760 -1.6457
O 0.7486 -1.5209 -2.5314
H -1.7387 1.5705 -0.6274
H -2.4588 -1.2495 -1.6025
C -0.5759 -1.9755 -2.3258
H -0.7869 3.8365 3.3233

Frequencies (harmonic, cm-1): 26, 47, 61, 101, 134, 172, 186, 224, 277, 304, 310, 329, 374, 411, 414, 451, 488, 501, 531, 608, 627, 641, 711, 752, 809, 832, 858, 864, 894, 911, 927, 944, 976, 992, 1007, 1018, 1022, 1040, 1049, 1086, 1098, 1103, 1122, 1143, 1167, 1172, 1178, 1195, 1198, 1221, 1235, 1243, 1268, 1305, 1309, 1328, 1339, 1356, 1370, 1382, 1400, 1404, 1416, 1420, 1438, 1483, 1485, 1488, 1494, 1499, 1505, 1532, 1634, 1654, 1669, 2922, 2930, 2935, 2971, 3005, 3045, 3046, 3072, 3081, 3094, 3111, 3170, 3181, 3190, 3198, 3208, 3496, 3581
Zero-point energy: 7.898 eV
Entropy at 298.15 K (vibrations below 60 cm^-1 counted as 60): 487.5 J/(mol K)
Rotational constants (GHz): 1.106, 0.308, 0.270

### O=C/C=C/C=C\[N+](=O)[O-], C5H5NO3

14
O=C/C=C/C=C\[N+](=O)[O-] C5H5NO3
C -1.5402 -0.7813 -0.4445
O 2.5292 0.0808 -0.0607
H 1.0339 2.4182 1.5368
O 3.2591 1.7951 1.0528
H -1.0196 1.3753 0.9373
C -1.7287 -2.0040 -1.2363
C -0.1138 0.8949 0.5861
C -0.3054 -0.3111 -0.1937
H -0.8021 -2.4888 -1.5887
H 0.5618 -0.8300 -0.5729
H -2.4337 -0.2884 -0.0815
C 1.0155 1.5176 0.9477
N 2.3608 1.0878 0.6143
O -2.8168 -2.4661 -1.4969

Frequencies (harmonic, cm-1): 30, 74, 98, 152, 229, 238, 341, 406, 418, 560, 636, 688, 803, 826, 871, 937, 982, 1014, 1031, 1097, 1159, 1227, 1282, 1314, 1376, 1400, 1423, 1583, 1640, 1690, 1746, 2948, 3166, 3180, 3225, 3257
Zero-point energy: 2.669 eV
Entropy at 298.15 K (vibrations below 60 cm^-1 counted as 60): 392.0 J/(mol K)
Rotational constants (GHz): 6.464, 0.598, 0.548

### O=C/C=C\C=C/[N+](=O)[O-], C5H5NO3

14
O=C/C=C\C=C/[N+](=O)[O-] C5H5NO3
C -0.3131 1.5019 1.0331
H 1.5876 -0.2842 0.0438
H 1.1576 -2.1400 -1.3646
H -1.1397 2.1207 1.3377
C -0.9904 -1.9698 -1.5813
C -0.4526 0.4358 0.2328
O 0.8214 3.0036 2.2913
N 0.9283 1.9948 1.6049
O -2.0606 -1.4439 -1.3580
H -0.9426 -2.8608 -2.2278
H -1.4648 0.2342 -0.0873
C 0.5693 -0.4718 -0.2553
O 1.9805 1.4079 1.3878
C 0.3190 -1.5284 -1.0572

Frequencies (harmonic, cm-1): 14, 34, 88, 149, 204, 292, 345, 391, 425, 614, 660, 770, 794, 830, 850, 929, 949, 1012, 1026, 1038, 1099, 1226, 1285, 1361, 1388, 1434, 1450, 1582, 1622, 1678, 1745, 2959, 3178, 3205, 3240, 3256
Zero-point energy: 2.673 eV
Entropy at 298.15 K (vibrations below 60 cm^-1 counted as 60): 393.0 J/(mol K)
Rotational constants (GHz): 5.271, 0.731, 0.642